# Computed electron affinities of radicals (gas phase, 298.15 K, machine-learned potential, ±0.02 eV)

radical	anion	electron affinity (eV)
[CH2]C(=O)C=CP(C)C	[CH2-]C(=O)C=CP(C)C	2.167